Computed enthalpies of isomers (isolated molecules, 298.15 K, ±0.5 kcal/mol)

C9H10N2O:

| isomer | relative enthalpy (kcal/mol) |
| --- | --- |
| C=Cc1ccc(NC(C)=O)nc1 | 0.0 |
| C=Cc1cc(NC(C)=O)ccn1 | 3.4 |
| CC(=O)c1ncc(C2CC2)cn1 | 28.8 |
| c1ccc(O[C@@H]2CCN=N2)cc1 | 39.0 |
| C=CC[C@@](N)(C#N)c1ccco1 | 40.3 |

C9H11N:

| isomer | relative enthalpy (kcal/mol) |
| --- | --- |
| C/C(N)=C/c1ccccc1 | 0.0 |
| N#C/C=C\[C@@H]1C[C@H]1C1CC1 | 51.9 |

C11H16BrF2N4OPS:

| isomer | relative enthalpy (kcal/mol) |
| --- | --- |
| CP(C)[C@@H]1CN(C(F)F)[C@@]2(S)[C@H](CN)c3nnoc3[C@@]12Br | 0.0 |
| CP(C)[C@@H]1CN(C(F)F)[C@@]2(S)[C@@H](CN)c3nnoc3[C@@]12Br | 0.2 |
| CP(C)[C@@H]1CN(C(F)F)[C@]2(S)[C@@H](CN)c3nnoc3[C@@]12Br | 14.1 |
| CP(C)[C@@H]1CN(C(F)F)[C@@]2(S)[C@H](CN)c3nnoc3[C@]12Br | 16.3 |